**Vibrations, calculated (gas phase, harmonic)**

**C=CCC(=O)/C=C\[C@H](O)NC(C)=O, C9H13NO3**

Vibrational wavenumbers, cm⁻¹: 20, 37, 52, 71, 83, 88, 110, 161, 198, 224, 244, 337, 359, 385, 404, 459, 482, 502, 528, 605, 616, 655, 682, 698, 796, 830, 840, 910, 925, 946, 964, 1001, 1021, 1024, 1024, 1064, 1083, 1106, 1135, 1184, 1222, 1265, 1276, 1297, 1317, 1324, 1355, 1407, 1439, 1455, 1458, 1478, 1481, 1492, 1551, 1658, 1687, 1712, 1733, 3053, 3061, 3118, 3121, 3144, 3146, 3152, 3160, 3174, 3192, 3240, 3646, 3692
Zero-point energy: 558 kJ/mol
Entropy at 298.15 K (vibrations below 60 cm^-1 counted as 60): 505.9 J/(mol K)
Rotational constants (GHz): 1.337, 0.403, 0.371

**C=CCC(=O)/C=C/[C@H](O)P(C)C, C9H15O2P**

Vibrational wavenumbers, cm⁻¹: 16, 35, 48, 67, 74, 128, 140, 155, 175, 207, 239, 243, 255, 275, 335, 340, 364, 393, 441, 564, 604, 662, 665, 700, 736, 769, 826, 862, 898, 898, 917, 927, 941, 964, 967, 972, 1016, 1023, 1077, 1138, 1177, 1202, 1243, 1268, 1292, 1314, 1321, 1324, 1333, 1351, 1400, 1454, 1463, 1467, 1477, 1478, 1481, 1677, 1688, 1748, 2986, 3033, 3036, 3051, 3117, 3124, 3126, 3126, 3130, 3143, 3158, 3169, 3203, 3238, 3814
Zero-point energy: 584 kJ/mol
Entropy at 298.15 K (vibrations below 60 cm^-1 counted as 60): 521.4 J/(mol K)
Rotational constants (GHz): 1.230, 0.404, 0.381

**C=CCC(=O)/C=C\[C@H](O)P(C)C, C9H15O2P**

Vibrational wavenumbers, cm⁻¹: 24, 46, 63, 80, 83, 147, 168, 183, 208, 217, 224, 260, 267, 313, 366, 389, 414, 444, 547, 584, 634, 659, 695, 715, 733, 779, 807, 833, 873, 904, 918, 928, 938, 944, 968, 972, 1013, 1017, 1096, 1136, 1148, 1194, 1243, 1276, 1310, 1322, 1324, 1343, 1349, 1440, 1453, 1462, 1468, 1473, 1478, 1482, 1492, 1648, 1699, 1732, 3015, 3027, 3034, 3035, 3069, 3124, 3126, 3129, 3131, 3145, 3145, 3169, 3181, 3240, 3552
Zero-point energy: 586 kJ/mol
Entropy at 298.15 K (vibrations below 60 cm^-1 counted as 60): 506.3 J/(mol K)
Rotational constants (GHz): 1.741, 0.374, 0.355

**C=CCC(=O)/C=C/[C@H](O)S, C7H10O2S**

Vibrational wavenumbers, cm⁻¹: 24, 39, 70, 92, 133, 141, 234, 259, 277, 299, 330, 391, 411, 437, 563, 587, 648, 679, 763, 857, 901, 927, 932, 942, 965, 990, 1017, 1022, 1077, 1147, 1179, 1219, 1256, 1288, 1300, 1319, 1324, 1349, 1410, 1455, 1477, 1684, 1690, 1753, 2698, 3019, 3049, 3117, 3144, 3160, 3186, 3206, 3239, 3835
Zero-point energy: 410 kJ/mol
Entropy at 298.15 K (vibrations below 60 cm^-1 counted as 60): 453.7 J/(mol K)
Rotational constants (GHz): 1.804, 0.510, 0.457

**C=CCC(=O)/C=C\[C@H](O)[N+](=O)[O-], C7H9NO4**

Vibrational wavenumbers, cm⁻¹: 16, 32, 49, 72, 76, 154, 223, 244, 273, 303, 365, 400, 418, 469, 567, 594, 666, 673, 709, 761, 798, 833, 885, 897, 933, 938, 951, 971, 1017, 1022, 1089, 1182, 1221, 1267, 1282, 1301, 1305, 1326, 1383, 1404, 1450, 1456, 1476, 1525, 1627, 1671, 1688, 1742, 3052, 3121, 3126, 3145, 3164, 3169, 3187, 3242, 3474
Zero-point energy: 421 kJ/mol
Entropy at 298.15 K (vibrations below 60 cm^-1 counted as 60): 463.5 J/(mol K)
Rotational constants (GHz): 2.098, 0.456, 0.431

**C=CCC(=O)/C=C\[C@H](O)[SiH3], C7H12O2Si**

Vibrational wavenumbers, cm⁻¹: 26, 37, 63, 82, 140, 155, 198, 235, 242, 281, 381, 396, 413, 524, 581, 605, 640, 660, 689, 748, 798, 833, 888, 924, 926, 940, 943, 958, 961, 969, 1008, 1023, 1088, 1118, 1160, 1184, 1263, 1268, 1298, 1323, 1324, 1452, 1456, 1478, 1482, 1641, 1687, 1727, 2238, 2265, 2274, 3049, 3054, 3118, 3138, 3144, 3161, 3177, 3240, 3589
Zero-point energy: 453 kJ/mol
Entropy at 298.15 K (vibrations below 60 cm^-1 counted as 60): 457.3 J/(mol K)
Rotational constants (GHz): 2.113, 0.555, 0.521